## Computed effects of one substituent (isolated molecules, 298.15 K, from a machine-learned potential, ±0.5 kcal/mol)

### Addition of hydrogen cyanide to the carbonyl group with C#N

| substituent | molecule | product | reaction enthalpy (kcal/mol) |
| --- | --- | --- | --- |
| aminomethyl | CS(=O)(=O)CC(CN)CC=O | CS(=O)(=O)CC(CN)CC(O)C#N | -17.4 |
| phenyl | CS(=O)(=O)CC(CC=O)c1ccccc1 | CS(=O)(=O)CC(CC(O)C#N)c1ccccc1 | -14.9 |
| 4-pyridyl | CS(=O)(=O)CC(CC=O)c1ccncc1 | CS(=O)(=O)CC(CC(O)C#N)c1ccncc1 | -14.7 |
| propynyl | CC#CC(CC=O)CS(C)(=O)=O | CC#CC(CC(O)C#N)CS(C)(=O)=O | -14.5 |
| methyl | CC(CC=O)CS(C)(=O)=O | CC(CC(O)C#N)CS(C)(=O)=O | -14.2 |
| hydroxy | CS(=O)(=O)CC(O)CC=O | CS(=O)(=O)CC(O)CC(O)C#N | -13.9 |
| dimethylphosphino | CP(C)C(CC=O)CS(C)(=O)=O | CP(C)C(CC(O)C#N)CS(C)(=O)=O | -13.1 |
| bromo | CS(=O)(=O)CC(Br)CC=O | CS(=O)(=O)CC(Br)CC(O)C#N | -12.8 |
| H | CS(=O)(=O)CCCC=O | CS(=O)(=O)CCCC(O)C#N | -12.7 |

### Bond dissociation enthalpy

| substituent | molecule | product | bond dissociation enthalpy (kcal/mol) |
| --- | --- | --- | --- |
| dimethylphosphino | CP(C)[SiH2]COC(F)(F)F | CP(C)[SiH]COC(F)(F)F + [H] | 89.1 |
| dihydroxyboryl | OB(O)[SiH2]COC(F)(F)F | OB(O)[SiH]COC(F)(F)F + [H] | 89.3 |
| acetyl | CC(=O)[SiH2]COC(F)(F)F | CC(=O)[SiH]COC(F)(F)F + [H] | 90.5 |
| dimethylamino | CN(C)[SiH2]COC(F)(F)F | CN(C)[SiH]COC(F)(F)F + [H] | 91.2 |
| bromo | FC(F)(F)OC[SiH2]Br | FC(F)(F)OC[SiH]Br + [H] | 92.3 |
| H | FC(F)(F)OC[SiH3] | FC(F)(F)OC[SiH2] + [H] | 93.0 |

| substituent | molecule | product | bond dissociation enthalpy (kcal/mol) |
| --- | --- | --- | --- |
| nitroamino | C=CCCCCN[N+](=O)[O-] | C=CC[CH]CCN[N+](=O)[O-] + [H] | 98.8 |
| mercapto | C=CCCCCS | C=CC[CH]CCS + [H] | 98.9 |
| hydroxy | C=CCCCCO | C=CC[CH]CCO + [H] | 99.0 |
| benzyl | C=CCCCCCc1ccccc1 | C=CC[CH]CCCc1ccccc1 + [H] | 99.0 |
| methylthio | C=CCCCCSC | C=CC[CH]CCSC + [H] | 99.1 |
| cyclopropyl | C=CCCCCC1CC1 | C=CC[CH]CCC1CC1 + [H] | 99.1 |
| amino | C=CCCCCN | C=CC[CH]CCN + [H] | 99.1 |
| formyl | C=CCCCCC=O | C=CC[CH]CCC=O + [H] | 99.2 |
| tert-butyl | C=CCCCCC(C)(C)C | C=CC[CH]CCC(C)(C)C + [H] | 99.2 |
| aminomethyl | C=CCCCCCN | C=CC[CH]CCCN + [H] | 99.2 |
| methyl | C=CCCCCC | C=CC[CH]CCC + [H] | 99.2 |
| vinyl | C=CCCCCC=C | C=CC[CH]CCC=C + [H] | 99.2 |
| isopropyl | C=CCCCCC(C)C | C=CC[CH]CCC(C)C + [H] | 99.2 |
| H | C=CCCCC | C=CC[CH]CC + [H] | 99.3 |
| ethyl | C=CCCCCCC | C=CC[CH]CCCC + [H] | 99.3 |
| acetamido | C=CCCCCNC(C)=O | C=CC[CH]CCNC(C)=O + [H] | 99.3 |
| peroxycarboxy | C=CCCCCC(=O)OO | C=CC[CH]CCC(=O)OO + [H] | 99.3 |
| phenyl | C=CCCCCc1ccccc1 | C=CC[CH]CCc1ccccc1 + [H] | 99.3 |
| acetyl | C=CCCCCC(C)=O | C=CC[CH]CCC(C)=O + [H] | 99.3 |
| hydroperoxy | C=CCCCCOO | C=CC[CH]CCOO + [H] | 99.3 |
| methylsulfonyl | C=CCCCCS(C)(=O)=O | C=CC[CH]CCS(C)(=O)=O + [H] | 99.3 |
| hydroxymethyl | C=CCCCCCO | C=CC[CH]CCCO + [H] | 99.3 |
| nitro | C=CCCCC[N+](=O)[O-] | C=CC[CH]CC[N+](=O)[O-] + [H] | 99.4 |
| dimethoxyphosphoryl | C=CCCCCP(=O)(OC)OC | C=CC[CH]CCP(=O)(OC)OC + [H] | 99.4 |
| dimethylamino | C=CCCCCN(C)C | C=CC[CH]CCN(C)C + [H] | 99.4 |
| phosphono | C=CCCCCP(=O)(O)O | C=CC[CH]CCP(=O)(O)O + [H] | 99.5 |
| methoxy | C=CCCCCOC | C=CC[CH]CCOC + [H] | 99.5 |
| bromo | C=CCCCCBr | C=CC[CH]CCBr + [H] | 99.5 |
| fluoro | C=CCCCCF | C=CC[CH]CCF + [H] | 99.5 |
| ethynyl | C#CCCCCC=C | C#CCC[CH]CC=C + [H] | 99.6 |
| trifluoromethyl | C=CCCCCC(F)(F)F | C=CC[CH]CCC(F)(F)F + [H] | 99.6 |
| carbamoyl | C=CCCCCC(N)=O | C=CC[CH]CCC(N)=O + [H] | 99.7 |
| chloro | C=CCCCCCl | C=CC[CH]CCCl + [H] | 99.7 |
| carboxy | C=CCCCCC(=O)O | C=CC[CH]CCC(=O)O + [H] | 99.7 |
| methoxycarbonyl | C=CCCCCC(=O)OC | C=CC[CH]CCC(=O)OC + [H] | 99.7 |
| phosphonooxy | C=CCCCCOP(=O)(O)O | C=CC[CH]CCOP(=O)(O)O + [H] | 99.7 |
| acetoxy | C=CCCCCOC(C)=O | C=CC[CH]CCOC(C)=O + [H] | 99.7 |
| cyano | C=CCCCCC#N | C=CC[CH]CCC#N + [H] | 99.9 |